**Calculated reaction thermochemistry (gas phase, 298.15 K, machine-learned potential, ±0.02 eV)**

| reaction | type | reaction enthalpy (eV) | ΔG (eV) |
| --- | --- | --- | --- |
| C#CCC(C)(C)O = C#CC=C(C)C + O | loss of water | 0.408 | -0.110 |
| C#CCC(C)(C)O + ClCl = C#CCC(C)(O)CCl + Cl | chlorination of a saturated carbon | -1.242 | -1.214 |
| C#CCC(C)(C)OC + C = C#C + CCC(C)(C)OC | exchange of groups with methane | 0.349 | 0.359 |
| C#CCC(C)(C)OC + [H][H] = C=CCC(C)(C)OC | hydrogenation of the C#C bond to C=C | -1.705 | -1.324 |
| C#CCC(C)(C)[N+](=O)[O-] + C = C#C + CCC(C)(C)[N+](=O)[O-] | exchange of groups with methane | 0.271 | 0.270 |
| C#CCC(C)(C)[N+](=O)[O-] + ClCl = C#CC(Cl)C(C)(C)[N+](=O)[O-] + Cl | chlorination of a saturated carbon | -1.080 | -1.047 |
| C#CCC(C)(C)c1ccccc1 + [H][H] = C=CCC(C)(C)c1ccccc1 | hydrogenation of the C#C bond to C=C | -1.735 | -1.355 |
| C#CCC(C)(C)c1ccccc1 + O[N+](=O)[O-] = C#CCC(C)(C)c1cccc([N+](=O)[O-])c1 + O | nitration of the aromatic ring with nitric acid | -1.356 | -1.286 |
| C=CC(C)(C)CBr + Br = CC(C)(CBr)CCBr | addition of hydrogen bromide to the C=C bond | -0.728 | -0.261 |
| C=CC(C)(C)CBr + C = C=CC(C)(C)C + CBr | exchange of groups with methane | 0.179 | 0.120 |
| C=CC(C)(C)CC#N + O = CC(O)C(C)(C)CC#N | addition of water to the C=C bond | -0.549 | -0.064 |
| C=CC(C)(C)CC#N + C = C=CC(C)(C)C + CC#N | exchange of groups with methane | 0.105 | 0.051 |